Electron affinities of radicals (computed, gas phase, 298.15 K, ±2 kJ/mol):

radical,anion,electron affinity (kJ/mol)
[NH]C1CCC(Cl)CC1O,[NH-]C1CCC(Cl)CC1O,160
NC1CCC(Cl)CC1[O],NC1CCC(Cl)CC1[O-],235